**Electron affinities of radicals (computed, isolated molecules, 298.15 K, ±0.4 kcal/mol)**

radical: anion; electron affinity (kcal/mol)
[NH]N=CCF: [NH-]N=CCF; 41.2
[NH]N=CCO: [NH-]N=CCO; 40.8
NN=CC[O]: NN=CC[O-]; 56.1
[NH]N=CCl: [NH-]N=CCl; 41.7
[NH]N=CF: [NH-]N=CF; 32.6
[NH]N=CO: [NH-]N=CO; 29.1
NN=C[O]: NN=C[O-]; 41.1
[NH]N=COC(F)(F)F: [NH-]N=COC(F)(F)F; 41.6
[NH]N=CS: [NH-]N=CS; 32.1
NN=C[S]: NN=C[S-]; 54.4
[NH]N=C[N+](=O)[O-]: [NH-]N=C[N+](=O)[O-]; 67.7
[NH]N=Cc1ccccc1: [NH-]N=Cc1ccccc1; 40.0
[NH]N=Cc1ccco1: [NH-]N=Cc1ccco1; 37.5
[NH]N=Cc1cccs1: [NH-]N=Cc1cccs1; 40.0